Enthalpies of isomers (calculated, isolated molecules, 298.15 K)

**C9H11ClO (±0.5 kcal/mol)**

isomer	enthalpy above the lowest of these (kcal/mol)
ClCCOCc1ccccc1	10.7
COCCc1cccc(Cl)c1	10.4
COc1ccc([C@H](C)Cl)cc1	5.4
OCCc1ccc(CCl)cc1	0.1
OCCc1cccc(CCl)c1	0.0

**C12H21Cl (±0.6 kcal/mol)**

isomer	enthalpy above the lowest of these (kcal/mol)
C[C@H]1CCC[C@H]2CC[C@H](Cl)C[C@@H]2C1	0.6
CC(C)[C@H]1CC[C@H]2C[C@@H](Cl)CC[C@@H]21	0.0

**C11H10ClNO3 (±0.3 kcal/mol)**

isomer	enthalpy above the lowest of these (kcal/mol)
C=C[C@H](Cl)O/C=C/c1ccc([N+](=O)[O-])cc1	0.6
C=C[C@H](Cl)O/C=C\c1ccc([N+](=O)[O-])cc1	0.0

**C7H8F2N4O3 (±0.3 kcal/mol)**

isomer	enthalpy above the lowest of these (kcal/mol)
CC(=O)N[C@H]1C[C@]([N+](=O)[O-])(C(F)(F)C#N)N1	2.0
CC(=O)N[C@H]1C[C@@]([N+](=O)[O-])(C(F)(F)C#N)N1	0.0